Reaction thermochemistry (computed, gas phase, 298.15 K, ±2 to 5 kJ/mol)

reaction: type; reaction enthalpy (kJ/mol); ΔG (kJ/mol)
CSc1c(CCO)cccc1C(F)F + O[N+](=O)[O-] (nitric acid) = CSc1c(CCO)ccc([N+](=O)[O-])c1C(F)F + O (water): nitration of the aromatic ring with nitric acid; -87; -81
CSc1c(CCO)cccc1C(F)F = CSc1c(CC=O)cccc1C(F)F + [H][H] (hydrogen): loss of hydrogen from the alcohol; 73; 36
CSc1c(Cl)c(C=NO)c2ncnnc2c1N + ClCl (chlorine) = Nc1c(SCCl)c(Cl)c(C=NO)c2ncnnc12 + Cl (hydrogen chloride): chlorination of a saturated carbon; -114; -108
CSc1c(Cl)c(C=NO)c2ncnnc2c1N + [H][H] (hydrogen) = CSc1c(Cl)c(CNO)c2ncnnc2c1N: hydrogenation of the C=N bond; -71; -34
CSc1c[nH]nn1 + O[N+](=O)[O-] (nitric acid) = CSc1nn[nH]c1[N+](=O)[O-] + O (water): nitration of the aromatic ring with nitric acid; -104; -97
CSc1c[nH]nn1 + OO (hydrogen peroxide) = CS(=O)c1c[nH]nn1 + O (water): oxidation of the sulfur atom with hydrogen peroxide; -207; -201
CSc1cc(C(O)(c2cccc(F)c2)C(C)C)nc(C#N)n1 + O (water) = CSc1cc(C(O)(c2cccc(F)c2)C(C)C)nc(C(N)=O)n1: addition of water to the C≡N bond; -91; -44
CSc1cc(C(O)(c2cccc(F)c2)C(C)C)nc(C#N)n1 + ClCl (chlorine) = CSc1cc(C(O)(c2cc(F)ccc2Cl)C(C)C)nc(C#N)n1 + Cl (hydrogen chloride): chlorination of the aromatic ring; -104; -99
CSc1cc(C)c2nnsc2c1C(F)(F)F + ClCl (chlorine) = CSc1cc(CCl)c2nnsc2c1C(F)(F)F + Cl (hydrogen chloride): chlorination of a saturated carbon; -105; -101
CSc1cc(C)c2nnsc2c1C(F)(F)F + ClCl (chlorine) = CSc1c(Cl)c(C)c2nnsc2c1C(F)(F)F + Cl (hydrogen chloride): chlorination of the aromatic ring; -111; -106
CSc1cc(Cl)c[nH]1 + O[N+](=O)[O-] (nitric acid) = CSc1[nH]cc(Cl)c1[N+](=O)[O-] + O (water): nitration of the aromatic ring with nitric acid; -113; -106
CSc1cc(Cl)c[nH]1 + OO (hydrogen peroxide) = CS(=O)c1cc(Cl)c[nH]1 + O (water): oxidation of the sulfur atom with hydrogen peroxide; -218; -212
CSc1cc(Cl)cnn1 + OO (hydrogen peroxide) = CS(=O)c1cc(Cl)cnn1 + O (water): oxidation of the sulfur atom with hydrogen peroxide; -199; -193
CSc1cc(Cl)cnn1 + ClCl (chlorine) = CSc1nncc(Cl)c1Cl + Cl (hydrogen chloride): chlorination of the aromatic ring; -113; -109